## Bond dissociation enthalpies (calculated, gas phase, 298.15 K, some bonds left out, from a machine-learned potential, ±0.02 eV)

### C#Cc1cnc(C=O)cn1

bond,radicals formed,bond dissociation enthalpy (eV)
C-H,C#Cc1cnc([C]=O)cn1 + [H],4.044
C-C,C#Cc1cn[c]cn1 + [CH]=O,4.044
C-H,C#Cc1[c]nc(C=O)cn1 + [H],4.719
C-H,C#Cc1cnc(C=O)[c]n1 + [H],4.734
C-C,[C]#C + O=Cc1cn[c]cn1,5.786
C-H,[C]#Cc1cnc(C=O)cn1 + [H],5.812

### C#Cc1cnc(CN)cn1

bond,radicals formed,bond dissociation enthalpy (eV)
C-N,C#Cc1cnc([CH2])cn1 + [NH2],3.150
C-H,C#Cc1cnc([CH]N)cn1 + [H],3.172
C-C,C#Cc1cn[c]cn1 + [CH2]N,4.019
N-H,C#Cc1cnc(C[NH])cn1 + [H],4.315
C-H,C#Cc1cnc(CN)[c]n1 + [H],4.616
C-H,[C]#Cc1cnc(CN)cn1 + [H],5.726
C-C,[C]#C + NCc1cn[c]cn1,5.761

### C#Cc1cnc(Cc2ccccc2)cn1

bond,radicals formed,bond dissociation enthalpy (eV)
C-H,C#Cc1cnc([CH]c2ccccc2)cn1 + [H],3.484
C-C,C#Cc1cn[c]cn1 + [CH2]c1ccccc1,3.834
C-C,C#Cc1cnc([CH2])cn1 + [c]1ccccc1,3.916
C-H,C#Cc1cnc(Cc2ccccc2)[c]n1 + [H],4.639
C-H,C#Cc1[c]nc(Cc2ccccc2)cn1 + [H],4.680
C-H,C#Cc1cnc(Cc2[c]cccc2)cn1 + [H],4.879
C-H,C#Cc1cnc(Cc2c[c]ccc2)cn1 + [H],4.882
C-H,C#Cc1cnc(Cc2cc[c]cc2)cn1 + [H],4.897
C-H,[C]#Cc1cnc(Cc2ccccc2)cn1 + [H],5.738
C-C,[C]#C + [c]1cnc(Cc2ccccc2)cn1,5.788

### C#Cc1cnc(Cl)cn1

bond,radicals formed,bond dissociation enthalpy (eV)
C-Cl,C#Cc1cn[c]cn1 + [Cl],4.016
C-H,C#Cc1cnc(Cl)[c]n1 + [H],4.710
C-H,C#Cc1[c]nc(Cl)cn1 + [H],4.731
C-H,[C]#Cc1cnc(Cl)cn1 + [H],5.811
C-C,[C]#C + Clc1cn[c]cn1,5.822

### C#Cc1cnc(F)cn1

bond,radicals formed,bond dissociation enthalpy (eV)
C-H,C#Cc1cnc(F)[c]n1 + [H],4.697
C-H,C#Cc1[c]nc(F)cn1 + [H],4.753
C-F,C#Cc1cn[c]cn1 + [F],5.432
C-H,[C]#Cc1cnc(F)cn1 + [H],5.773
C-C,[C]#C + Fc1cn[c]cn1,5.846

### C#Cc1cnc(N(C)C)cn1

bond,radicals formed,bond dissociation enthalpy (eV)
C-N,C#Cc1cnc([N]C)cn1 + [CH3],3.176
C-H,C#Cc1cnc(N([CH2])C)cn1 + [H],3.930
C-N,C#Cc1cn[c]cn1 + C[N]C,4.242
C-H,C#Cc1cnc(N(C)C)[c]n1 + [H],4.496
C-H,C#Cc1[c]nc(N(C)C)cn1 + [H],4.660
C-H,[C]#Cc1cnc(N(C)C)cn1 + [H],5.559
C-C,[C]#C + CN(C)c1cn[c]cn1,5.879

### C#Cc1cnc(NC(C)=O)cn1

bond,radicals formed,bond dissociation enthalpy (eV)
C-N,C#Cc1cnc([NH])cn1 + C[C]=O,3.678
C-C,C#Cc1cnc(N[C]=O)cn1 + [CH3],3.879
C-H,C#Cc1cnc(NC([CH2])=O)cn1 + [H],4.247
N-H,C#Cc1cnc([N]C(C)=O)cn1 + [H],4.455
C-H,C#Cc1[c]nc(NC(C)=O)cn1 + [H],4.713
C-H,C#Cc1cnc(NC(C)=O)[c]n1 + [H],4.718
C-N,C#Cc1cn[c]cn1 + CC([NH])=O,4.802
C-H,[C]#Cc1cnc(NC(C)=O)cn1 + [H],5.710
C-C,[C]#C + CC(=O)Nc1cn[c]cn1,5.831

### C#Cc1cnc(O)cn1

bond,radicals formed,bond dissociation enthalpy (eV)
O-H,C#Cc1cnc([O])cn1 + [H],4.061
C-H,C#Cc1cnc(O)[c]n1 + [H],4.681
C-H,C#Cc1[c]nc(O)cn1 + [H],4.743
C-O,C#Cc1cn[c]cn1 + [OH],4.981
C-H,[C]#Cc1cnc(O)cn1 + [H],5.713
C-C,[C]#C + Oc1cn[c]cn1,5.862